Relaxed molecules, computed positions (bohr). Atoms in no particular order

atom x y z
H1 0.558 3.969 -2.155
H2 -2.546 -5.600 -0.235
O3 4.048 -3.026 0.742
F4 -0.592 6.728 0.142
C5 0.949 2.959 1.845
H6 -3.553 -4.493 -3.257
H7 5.844 -3.266 0.656
O8 -0.436 -1.388 1.107
H9 2.704 3.968 2.197
H10 -4.781 -3.144 -0.425
O11 -0.010 -1.150 -3.124
C12 1.562 0.261 1.340
C13 -3.122 -3.957 -1.327
H14 -0.271 3.121 3.498
C15 -1.042 -2.054 -1.329
C16 -0.387 4.216 -0.346
F17 -2.781 3.304 -0.569
N18 3.854 -0.452 1.236

Bonds of each atom but hydrogen, with their lengths:
O3: H7 1.814, N18 2.628
F4: C16 2.567
C5: H9 2.055, C12 2.812, H14 2.061, C16 2.858
O8: C12 2.601, C15 2.597
O11: C15 2.259
C12: C5 2.812, O8 2.601, N18 2.403
C13: H2 2.055, H6 2.049, H10 2.056, C15 2.819
C15: O8 2.597, O11 2.259, C13 2.819
C16: H1 2.056, F4 2.567, C5 2.858, F17 2.572
F17: C16 2.572
N18: O3 2.628, C12 2.403

Double bonds: O11=C15, C12=N18

SMILES: CC(=O)O/C(CC(F)F)=N\O

Atoms in the order of the SMILES: C13, C15, O11, O8, C12, C5, C16, F17, F4, N18, O3

atom x y z
C1 -2.081 -1.057 1.199
H2 -2.734 3.845 -0.176
H3 0.613 -4.591 4.237
C4 -2.520 -0.007 -1.402
C5 -2.587 -1.609 -3.493
H6 -3.018 0.096 2.627
C7 -3.133 3.553 -4.205
C8 1.094 -2.600 4.318
C9 0.723 -1.184 1.889
H10 -2.389 -3.628 -3.220
H11 4.423 3.801 1.535
H12 -3.454 2.691 -8.157
H13 2.058 -2.705 8.166
H14 -3.346 5.566 -4.471
C15 1.882 -1.578 6.474
C16 4.077 1.792 1.657
H17 1.740 -2.139 0.359
C18 5.938 0.108 1.454
C19 -3.192 1.937 -6.277
H20 7.826 0.798 1.122
O21 1.578 1.357 2.030
C22 -2.918 -0.651 -5.916
H23 2.381 0.399 6.583
H24 5.662 -1.902 1.639
C25 -2.796 2.585 -1.785
H26 -2.858 -2.962 1.333
H27 -2.973 -1.918 -7.517

Bonds of each atom but hydrogen, with their lengths:
C1: C4 2.839, H6 2.061, C9 2.890, H26 2.062
C4: C1 2.839, C5 2.635, C25 2.635
C5: C4 2.635, H10 2.047, C22 2.626
C7: H14 2.042, C19 2.628, C25 2.628
C8: H3 2.050, C9 2.836, C15 2.513
C9: C1 2.890, C8 2.836, H17 2.071, O21 2.685
C15: C8 2.513, H13 2.041, H23 2.042
C16: H11 2.042, C18 2.518, O21 2.564
C18: C16 2.518, H20 2.037, H24 2.037
C19: C7 2.628, H12 2.042, C22 2.627
O21: C9 2.685, C16 2.564
C22: C5 2.626, C19 2.627, H27 2.042
C25: H2 2.045, C4 2.635, C7 2.628

Double bonds: C8=C15, C16=C18
Aromatic bonds: C4:C5, C4:C25, C5:C22, C7:C19, C7:C25, C19:C22

SMILES: C=CO[C@@H](C=C)Cc1ccccc1

Atoms in the order of the SMILES: C18, C16, O21, C9, C8, C15, C1, C4, C5, C22, C19, C7, C25